Calculated geometry (isolated molecules, Å, at the energy minimum)

CS[C@@]1(CCO)C[C@H](CCn2cccn2)CCN1, C13H23N3OS:

41
CS[C@@]1(CCO)C[C@H](CCn2cccn2)CCN1
C -2.376 -2.453 -1.236
S -0.844 -1.522 -1.064
C -1.285 -0.406 0.381
C -1.446 -1.212 1.672
C -0.295 -2.122 2.082
O -0.276 -3.364 1.399
C -0.121 0.581 0.486
C -0.054 1.570 -0.680
C 1.071 2.591 -0.496
C 2.434 2.120 -0.990
N 2.883 0.901 -0.350
C 2.886 -0.349 -0.864
C 3.257 -1.201 0.155
C 3.455 -0.354 1.259
N 3.220 0.921 0.950
C -1.410 2.255 -0.826
C -2.520 1.227 -0.969
N -2.503 0.336 0.182
H -2.595 -3.024 -0.337
H -2.231 -3.142 -2.064
H -3.207 -1.792 -1.480
H -2.355 -1.818 1.614
H -1.612 -0.473 2.461
H -0.410 -2.369 3.136
H 0.663 -1.606 1.971
H -0.131 -3.152 0.469
H 0.811 0.030 0.589
H -0.270 1.146 1.411
H 0.135 1.010 -1.603
H 1.151 2.874 0.556
H 0.831 3.500 -1.054
H 2.397 1.915 -2.060
H 3.187 2.885 -0.813
H 2.620 -0.531 -1.891
H 3.370 -2.269 0.105
H 3.762 -0.610 2.258
H -1.405 2.914 -1.697
H -1.602 2.871 0.057
H -2.383 0.683 -1.913
H -3.493 1.716 -0.997
H -3.306 -0.278 0.192

Rotational constants (GHz): 0.497, 0.343, 0.251

NCC(=O)CCC(N)=O, C5H10N2O2:

19
NCC(=O)CCC(N)=O
N -2.907 0.729 -1.347
C -1.840 1.138 -0.462
C -0.462 0.601 -0.788
O -0.262 -0.136 -1.729
C 0.673 1.056 0.108
C 1.662 -0.069 0.339
C 0.991 -1.212 1.076
N 1.782 -2.291 1.316
O -0.166 -1.158 1.448
H -2.640 0.918 -2.304
H -3.011 -0.276 -1.295
H -2.062 0.825 0.560
H -1.772 2.230 -0.436
H 0.275 1.424 1.052
H 1.168 1.890 -0.396
H 2.522 0.271 0.917
H 2.031 -0.442 -0.618
H 2.669 -2.385 0.862
H 1.348 -3.113 1.697

Rotational constants (GHz): 3.192, 0.919, 0.856